**Calculated torsional profiles of COC(=O)[C@@H]1CC1=O (gas phase, the rest relaxed at each angle, atoms numbered as in the SMILES, hydrogens last, ±0.4 kJ/mol)**

C1-O2-C3-O4 angle (degrees): relative energy (kJ/mol)
0: 0.0
15: 2.7
30: 11.3
45: 23.6
60: 36.3
75: 46.4
90: 50.7
105: 49.5
120: 45.1
135: 39.3
150: 33.1
165: 29.7
180: 29.8
195: 33.3
210: 39.0
225: 45.7
240: 51.7
255: 54.8
270: 55.2
285: 50.2
300: 39.5
315: 26.2
330: 13.2
345: 3.7